Computed tautomers (isolated molecules, 298.15 K, ±1.7 kJ/mol)

| tautomer A | tautomer B | ΔH (A to B) (kJ/mol) | ΔG (A to B) (kJ/mol) |
| --- | --- | --- | --- |
| CC=C1CC(=N)CC=N1 | CCc1cc(N)ccn1 | -125.7 | -124.8 |
| CC=C1C=C(N)C=CN1 | CCc1cc(N)ccn1 | -95.3 | -93.7 |
| CC=C1C=C(N)CC=N1 | CCc1cc(N)ccn1 | -109.1 | -107.7 |
| CC=C1CC(N)=CC=N1 | CCc1cc(N)ccn1 | -110.9 | -110.0 |
| CCc1cc[nH]c(=S)c1 | CCc1ccnc(S)c1 | -4.4 | -6.2 |
| COC1=NC=CC(=O)C1 | COc1cc(O)ccn1 | -53.1 | -50.2 |
| COc1cc(=O)cc[nH]1 | COc1cc(O)ccn1 | -29.4 | -28.7 |
| COc1cc(=S)cc[nH]1 | COc1cc(S)ccn1 | -42.8 | -44.4 |
| COC1=NC=CC(=S)C1 | COc1cc(S)ccn1 | -76.8 | -76.4 |
| COc1cc[nH]c(=S)c1 | COc1ccnc(S)c1 | 0.9 | -1.0 |
| CSc1cc(=N)cc[nH]1 | CSc1cc(N)ccn1 | -80.4 | -79.2 |
| C=C1C=C(SC)C=CN1 | CSc1ccnc(C)c1 | -97.7 | -98.5 |
| C=C1C=C(CO)C=CN1 | Cc1cc(CO)ccn1 | -89.5 | -92.1 |